Geometry (calculated, isolated molecules, Å, at the energy minimum)

CC(C)c1ccc2cccc(S)c2c1, C13H14S

Rotational constants (GHz): 1.021, 0.409, 0.312

28
CC(C)c1ccc2cccc(S)c2c1 C13H14S
C 1.8218 -2.8509 0.3361
C 2.0089 -1.3420 0.4873
C 3.2791 -0.8789 -0.2240
C 0.7965 -0.5893 -0.0060
C 0.4066 -0.6767 -1.3657
C -0.7055 -0.0212 -1.8204
C -1.4945 0.7697 -0.9493
C -2.6609 1.4276 -1.4085
C -3.4144 2.1838 -0.5514
C -3.0185 2.3330 0.7941
C -1.8931 1.7036 1.2729
S -1.5274 1.8861 2.9984
C -1.1041 0.8836 0.4112
C 0.0452 0.1801 0.8499
H 0.9348 -3.1905 0.8694
H 1.7092 -3.1251 -0.7135
H 2.6872 -3.3843 0.7296
H 2.1146 -1.1183 1.5515
H 3.4304 0.1926 -0.0993
H 3.2251 -1.0889 -1.2929
H 4.1504 -1.3995 0.1738
H 0.9899 -1.2769 -2.0515
H -1.0026 -0.1013 -2.8581
H -2.9446 1.3211 -2.4472
H -4.3048 2.6861 -0.9013
H -3.5964 2.9581 1.4600
H -0.2560 2.2825 2.8613
H 0.3231 0.2359 1.8938

CC/C(=N/CCC(=O)O)OC, C7H13NO3

Rotational constants (GHz): 1.973, 0.564, 0.456

24
CC/C(=N/CCC(=O)O)OC C7H13NO3
C -2.5273 0.1708 -0.3956
C -1.5256 1.3106 -0.3324
C -0.1217 0.8509 -0.0669
N 0.1488 -0.3719 0.1304
C 1.5338 -0.7612 0.3757
C 1.5780 -2.1812 0.9297
C 0.9695 -3.2478 0.0351
O 1.4826 -4.3196 -0.1453
O -0.2111 -2.9364 -0.5181
O 0.8746 1.7668 -0.0331
C 0.5764 3.1429 -0.2479
H -3.5252 0.5652 -0.5769
H -2.5386 -0.3887 0.5363
H -2.2802 -0.5213 -1.1977
H -1.5362 1.8754 -1.2671
H -1.8088 2.0188 0.4497
H 2.0948 -0.7011 -0.5601
H 2.0136 -0.0799 1.0794
H 1.0309 -2.2065 1.8749
H 2.6037 -2.4795 1.1298
H -0.4109 -1.9982 -0.3028
H 1.5171 3.6655 -0.1168
H 0.2071 3.3132 -1.2575
H -0.1454 3.5131 0.4774